# Tautomeric equilibria (calculated, isolated molecules, 298.15 K, machine-learned potential, ±0.3 kcal/mol)

tautomer A: tautomer B | ΔH (A to B) (kcal/mol) | ΔG (A to B) (kcal/mol) | B at equilibrium (%)
- CC(CC(=O)O)=[N+]=[N-]: CC(C=C(O)O)=[N+]=[N-] | 22.8 | 22.5 | <1
- [N-]=[N+]=CCC=O: [N-]=[N+]=CC=CO | 2.9 | 3.4 | <1
- [N-]=[N+]=CC[N+](=O)[O-]: [N-]=[N+]=CC=[N+]([O-])O | 7.1 | 7.2 | <1